# Computed bonds broken and formed (gas phase, 298.15 K, bond dissociation enthalpies in kJ/mol, from a machine-learned potential, ±2 kJ/mol)

C=CC=CC(C)C + chloromethane, CCl → C=CC=CC(C)CC + hydrogen chloride, Cl
Broken: C-H in C=CC=CC(C)C 426.6, C-Cl in chloromethane, CCl 349.7
Formed: C-C in C=CC=CC(C)CC 377.1, H-Cl in hydrogen chloride, Cl 431.1
ΔH = 776.3 - 808.2 = -31.9 kJ/mol